# Enthalpies of isomers (computed, isolated molecules, 298.15 K)

## C11H16N4O3 (±1.2 kJ/mol)

isomer: relative enthalpy (kJ/mol)
OCC[C@H](O[C@H]1N[C@H]2CC[C@H]2O1)c1ncncn1: 0
OCC[C@H](O[C@@H]1N[C@H]2CC[C@H]2O1)c1ncncn1: 1
OCC[C@H](O[C@H]1N[C@H]2CC[C@@H]2O1)c1ncncn1: 137

## C16H13NO (±3 kJ/mol)

O=Cc1c[nH]c2cc(Cc3ccccc3)ccc12: 0
O=Cc1ccc2c(Cc3ccccc3)c[nH]c2c1: 2
c1ccc(Cc2nc(-c3ccccc3)co2)cc1: 28
N#Cc1ccc(/C=C/COc2ccccc2)cc1: 121
c1ccc(Cc2cc(-c3ccccc3)no2)cc1: 127

## C9H11NO3 (±2 kJ/mol)

C=C[C@H](CC(=O)O)OC/C=C/C#N: 0
C#C[C@H](C=C)OC(=O)CNC(C)=O: 57